# Reaction energies (calculated, gas phase, 298.15 K, ±0.6 kcal/mol)

{"reaction": "C1CC(N2CCCO2)C1 + hydrogen, [H][H] → CCC(C)N1CCCO1", "delta_h_kcal_per_mol": -34.6}
{"reaction": "C1CC(N2CCCO2)C1 + chlorine, ClCl → ClC1CC(N2CCCO2)C1 + hydrogen chloride, Cl", "delta_h_kcal_per_mol": -31.9}